Reaction enthalpies from bond strengths, computed (gas phase, 298.15 K, bond dissociation enthalpies in kcal/mol, from a machine-learned potential, ±0.5 kcal/mol)

C#CCc1cnc[nH]1 + hydrogen sulfide, S -> Sc1cnc[nH]1 + propyne, C#CC; broken C-C in C#CCc1cnc[nH]1 99.3, S-H in hydrogen sulfide, S 90.9; formed C-S in Sc1cnc[nH]1 95.5, C-H in propyne, C#CC 91.5; ΔH 190.2 - 187.0 = 3.2 kcal/mol